## Calculated bond dissociation enthalpies (isolated molecules, 298.15 K, some bonds left out, machine-learned potential, ±2 kJ/mol)

### CS(=O)(=O)COC(=O)C(O)Cl

| bond | radicals formed | bond dissociation enthalpy (kJ/mol) |
| --- | --- | --- |
| O-H | CS(=O)(=O)COC(=O)C([O])Cl + [H] (hydrogen atom) | 469 |
| C-H | [CH2]S(=O)(=O)COC(=O)C(O)Cl + [H] (hydrogen atom) | 440 |
| C-O | CS(=O)(=O)C[O] + O=[C]C(O)Cl | 423 |
| C-H | CS(=O)(=O)[CH]OC(=O)C(O)Cl + [H] (hydrogen atom) | 419 |
| C-O | CS(=O)(=O)COC(=O)[CH]Cl + [OH] (hydroxyl radical) | 377 |
| C-C | CS(=O)(=O)CO[C]=O + O[CH]Cl | 369 |
| C-H | CS(=O)(=O)COC(=O)[C](O)Cl + [H] (hydrogen atom) | 364 |
| C-S | [CH3] (methyl radical) + O=C(OC[S](=O)=O)C(O)Cl | 304 |
| C-Cl | CS(=O)(=O)COC(=O)[CH]O + [Cl] (chlorine atom) | 287 |
| C-S | C[S](=O)=O + [CH2]OC(=O)C(O)Cl | 279 |

### CC(=O)OC=CCC(C)C

| bond | radicals formed | bond dissociation enthalpy (kJ/mol) |
| --- | --- | --- |
| C-H | CC(=O)O[C]=CCC(C)C + [H] (hydrogen atom) | 476 |
| C-H | CC(=O)OC=[C]CC(C)C + [H] (hydrogen atom) | 465 |
| C-C | [CH]=COC(C)=O + [CH2]C(C)C | 435 |
| C-H | [CH2]C(C)CC=COC(C)=O + [H] (hydrogen atom) | 426 |
| C-O | CC([O])=O + [CH]=CCC(C)C | 421 |
| C-H | [CH2]C(=O)OC=CCC(C)C + [H] (hydrogen atom) | 412 |
| C-H | C[C](C)CC=COC(C)=O + [H] (hydrogen atom) | 408 |
| C-C | [CH3] (methyl radical) + CC(C)CC=CO[C]=O | 398 |
| C-C | C[CH]CC=COC(C)=O + [CH3] (methyl radical) | 373 |
| C-H | CC(=O)OC=C[CH]C(C)C + [H] (hydrogen atom) | 358 |
| C-O | C[C]=O (acetyl radical) + CC(C)CC=C[O] | 307 |
| C-C | [CH2]C=COC(C)=O + C[CH]C (isopropyl radical) | 304 |

### NC=C=CC1CC1

| bond | radicals formed | bond dissociation enthalpy (kJ/mol) |
| --- | --- | --- |
| C-H | NC=C=CC1[CH]C1 + [H] (hydrogen atom) | 454 |
| C-H | NC=C=C[C]1CC1 + [H] (hydrogen atom) | 408 |
| C-H | N[C]=C=CC1CC1 + [H] (hydrogen atom) | 373 |
| N-H | [NH]C=C=CC1CC1 + [H] (hydrogen atom) | 366 |
| C-C | [CH]=C=CN + [CH]1CC1 | 353 |
| C-H | NC=C=[C]C1CC1 + [H] (hydrogen atom) | 350 |
| C-N | [NH2] (amino radical) + [CH]=C=CC1CC1 | 315 |

### CN(C)c1cnno1

| bond | radicals formed | bond dissociation enthalpy (kJ/mol) |
| --- | --- | --- |
| C-H | CN(C)c1[c]nno1 + [H] (hydrogen atom) | 508 |
| C-H | [CH2]N(C)c1cnno1 + [H] (hydrogen atom) | 388 |
| C-N | [CH3] (methyl radical) + C[N]c1cnno1 | 298 |

### CC(=O)Nc1cccc(C(=O)OCC2CC2)c1

| bond | radicals formed | bond dissociation enthalpy (kJ/mol) |
| --- | --- | --- |
| C-H | CC(=O)Nc1cc[c]c(C(=O)OCC2CC2)c1 + [H] (hydrogen atom) | 479 |
| C-H | CC(=O)Nc1[c]c(C(=O)OCC2CC2)ccc1 + [H] (hydrogen atom) | 478 |
| C-H | CC(=O)Nc1[c]ccc(C(=O)OCC2CC2)c1 + [H] (hydrogen atom) | 474 |
| C-H | CC(=O)Nc1c[c]cc(C(=O)OCC2CC2)c1 + [H] (hydrogen atom) | 472 |
| C-N | CC([NH])=O + O=C(OCC1CC1)c1c[c]ccc1 | 461 |
| C-H | CC(=O)Nc1cccc(C(=O)OCC2[CH]C2)c1 + [H] (hydrogen atom) | 456 |
| C-C | CC(=O)Nc1c[c]ccc1 + O=[C]OCC1CC1 | 450 |
| C-H | CC(=O)Nc1cccc(C(=O)OC[C]2CC2)c1 + [H] (hydrogen atom) | 449 |
| C-O | CC(=O)Nc1cccc([C]=O)c1 + [O]CC1CC1 | 420 |
| C-C | [CH2]OC(=O)c1cccc(NC(C)=O)c1 + [CH]1CC1 | 413 |
| C-H | [CH2]C(=O)Nc1cccc(C(=O)OCC2CC2)c1 + [H] (hydrogen atom) | 410 |
| N-H | CC(=O)[N]c1cccc(C(=O)OCC2CC2)c1 + [H] (hydrogen atom) | 407 |
| C-H | CC(=O)Nc1cccc(C(=O)O[CH]C2CC2)c1 + [H] (hydrogen atom) | 406 |
| C-C | [CH3] (methyl radical) + O=[C]Nc1cccc(C(=O)OCC2CC2)c1 | 369 |
| C-O | CC(=O)Nc1cccc(C([O])=O)c1 + [CH2]C1CC1 | 365 |
| C-N | C[C]=O (acetyl radical) + [NH]c1cccc(C(=O)OCC2CC2)c1 | 351 |

### COc1ccc(-c2cccnc2)cc1 (3-(4-methoxyphenyl)pyridine)

| bond | radicals formed | bond dissociation enthalpy (kJ/mol) |
| --- | --- | --- |
| C-C | COc1cc[c]cc1 + [c]1cccnc1 | 500 |
| C-H | COc1ccc(-c2c[c]cnc2)cc1 + [H] (hydrogen atom) | 473 |
| C-H | COc1[c]cc(-c2cccnc2)cc1 + [H] (hydrogen atom) | 471 |
| C-H | COc1c[c]c(-c2cccnc2)cc1 + [H] (hydrogen atom) | 470 |
| C-H | COc1ccc(-c2[c]ccnc2)cc1 + [H] (hydrogen atom) | 468 |
| C-H | COc1ccc(-c2cc[c]nc2)cc1 + [H] (hydrogen atom) | 450 |
| C-H | COc1ccc(-c2[c]nccc2)cc1 + [H] (hydrogen atom) | 445 |
| C-O | C[O] (methoxy radical) + [c]1ccc(-c2cccnc2)cc1 | 428 |
| C-H | [CH2]Oc1ccc(-c2cccnc2)cc1 + [H] (hydrogen atom) | 409 |
| C-O | [CH3] (methyl radical) + [O]c1ccc(-c2cccnc2)cc1 | 267 |

### CC(C)(C)BCC=O

| bond | radicals formed | bond dissociation enthalpy (kJ/mol) |
| --- | --- | --- |
| B-H | CC(C)(C)[B]CC=O + [H] (hydrogen atom) | 436 |
| C-B | [BH]C(C)(C)C + [CH2]C=O | 411 |
| C-B | C[C](C)C (tert-butyl radical) + [BH]CC=O | 404 |
| C-H | CC(C)(C)B[CH]C=O + [H] (hydrogen atom) | 380 |
| C-H | CC(C)(C)BC[C]=O + [H] (hydrogen atom) | 374 |
| C-C | [CH2]BC(C)(C)C + [CH]=O (formyl radical) | 326 |
| C-C | [CH3] (methyl radical) + C[C](C)BCC=O | 306 |

### Oc1ncccc1Cl

| bond | radicals formed | bond dissociation enthalpy (kJ/mol) |
| --- | --- | --- |
| C-H | Oc1nc[c]cc1Cl + [H] (hydrogen atom) | 480 |
| C-O | [OH] (hydroxyl radical) + Clc1[c]nccc1 | 479 |
| C-H | Oc1ncc[c]c1Cl + [H] (hydrogen atom) | 478 |
| C-H | Oc1n[c]ccc1Cl + [H] (hydrogen atom) | 457 |
| C-Cl | Oc1[c]cccn1 + [Cl] (chlorine atom) | 403 |
| O-H | [O]c1ncccc1Cl + [H] (hydrogen atom) | 399 |